Computed bonds broken and formed (isolated molecules, 298.15 K, bond dissociation enthalpies in kcal/mol, ±0.5 kcal/mol):

Nc1cc[nH]c(=O)c1 + ClCl → Cl + Nc1cc[nH]c(=O)c1Cl: ΔH -29.0 kcal/mol
  broken: H-C in Nc1cc[nH]c(=O)c1 116.9, Cl-Cl in ClCl 57.8
  formed: H-Cl in Cl 103.0, C-Cl in Nc1cc[nH]c(=O)c1Cl 100.7

O=c1cccc[nH]1 + F → O=c1[nH]cccc1F + [H][H]: ΔH 22.2 kcal/mol
  broken: C-H in O=c1cccc[nH]1 115.9, F-H in F 136.3
  formed: C-F in O=c1[nH]cccc1F 125.9, H-H in [H][H] 104.1